# Computed conformers (isolated molecules, atoms numbered as in the SMILES, hydrogens last, ±0.1 kcal/mol)

## C[C@H]1CC[C@@H](COCc2nnsn2)C[C@H]1OCN(C)C

conformer,shape,energy above the lowest (kcal/mol)
1,C4-C5-C6-O7 174°; C5-C6-O7-C8 86°; C6-O7-C8-C9 -71°; O7-C8-C9-N10 -57°; C14-C15-O16-C17 -83°; C1 on C2 axial; C6 on C5 equatorial; O16 on C15 equatorial,0.00
2,C4-C5-C6-O7 -63°; C5-C6-O7-C8 175°; C6-O7-C8-C9 -74°; O7-C8-C9-N10 -78°; C14-C15-O16-C17 -73°; C1 on C2 axial; C6 on C5 equatorial; O16 on C15 equatorial,0.00
3,C4-C5-C6-O7 -175°; C5-C6-O7-C8 -177°; C6-O7-C8-C9 -71°; O7-C8-C9-N10 -78°; C14-C15-O16-C17 -75°; C1 on C2 axial; C6 on C5 equatorial; O16 on C15 equatorial,0.06
4,C4-C5-C6-O7 63°; C5-C6-O7-C8 178°; C6-O7-C8-C9 70°; O7-C8-C9-N10 -145°; C14-C15-O16-C17 -163°; C1 on C2 axial; C6 on C5 equatorial; O16 on C15 equatorial,0.62
5,C4-C5-C6-O7 -172°; C5-C6-O7-C8 -177°; C6-O7-C8-C9 -178°; O7-C8-C9-N10 -87°; C14-C15-O16-C17 -158°; C1 on C2 axial; C6 on C5 equatorial; O16 on C15 equatorial,0.80

## C[C@H]1CC[C@H](COc2cn[nH]c2)S1

conformer,shape,energy above the lowest (kcal/mol)
1,C4-C5-C6-O7 66°; C5-C6-O7-C8 180°; C6-O7-C8-C9 177°,0.00
2,C4-C5-C6-O7 64°; C5-C6-O7-C8 179°; C6-O7-C8-C9 -179°,0.02
3,C4-C5-C6-O7 67°; C5-C6-O7-C8 -180°; C6-O7-C8-C9 -3°,0.50
4,C4-C5-C6-O7 64°; C5-C6-O7-C8 179°; C6-O7-C8-C9 1°,0.54
5,C4-C5-C6-O7 65°; C5-C6-O7-C8 78°; C6-O7-C8-C9 -178°,0.58

## C[C@H]1CC[C@H](CSc2ccccc2OCc2ccccc2)O1

conformer,shape,energy above the lowest (kcal/mol)
1,C4-C5-C6-S7 61°; C5-C6-S7-C8 52°; C6-S7-C8-C9 -125°; C12-C13-O14-C15 -6°; C13-O14-C15-C16 -70°,0.00
2,C4-C5-C6-S7 71°; C5-C6-S7-C8 63°; C6-S7-C8-C9 -120°; C12-C13-O14-C15 -16°; C13-O14-C15-C16 -66°,0.84
3,C4-C5-C6-S7 -61°; C5-C6-S7-C8 95°; C6-S7-C8-C9 -125°; C12-C13-O14-C15 -6°; C13-O14-C15-C16 -70°,1.03
4,C4-C5-C6-S7 65°; C5-C6-S7-C8 -175°; C6-S7-C8-C9 -117°; C12-C13-O14-C15 -7°; C13-O14-C15-C16 -70°,1.40
5,C4-C5-C6-S7 -180°; C5-C6-S7-C8 -57°; C6-S7-C8-C9 119°; C12-C13-O14-C15 13°; C13-O14-C15-C16 66°,1.52

## CC(C)c1ccccc1C[C@H]1CC[C@H](C)C[C@H](OCCO)C1

conformer,shape,energy above the lowest (kcal/mol)
1,C1-C2-C4-C5 -64°; C8-C9-C10-C11 -102°; C9-C10-C11-C12 58°; C16-C17-O18-C19 157°; C17-O18-C19-C20 167°,0.00
2,C1-C2-C4-C5 62°; C8-C9-C10-C11 -105°; C9-C10-C11-C12 65°; C16-C17-O18-C19 79°; C17-O18-C19-C20 -177°,0.11
3,C1-C2-C4-C5 70°; C8-C9-C10-C11 76°; C9-C10-C11-C12 55°; C16-C17-O18-C19 73°; C17-O18-C19-C20 164°,0.97
4,C1-C2-C4-C5 -64°; C8-C9-C10-C11 -103°; C9-C10-C11-C12 57°; C16-C17-O18-C19 -61°; C17-O18-C19-C20 -163°,1.60
5,C1-C2-C4-C5 -60°; C8-C9-C10-C11 -104°; C9-C10-C11-C12 54°; C16-C17-O18-C19 79°; C17-O18-C19-C20 178°,3.22

## CC(C)c1ccccc1C[C@H]1CC[C@H](C)C[C@@H](OCCO)C1

conformer,shape,energy above the lowest (kcal/mol)
1,C1-C2-C4-C5 74°; C8-C9-C10-C11 77°; C9-C10-C11-C12 61°; C16-C17-O18-C19 -154°; C17-O18-C19-C20 176°,0.00
2,C1-C2-C4-C5 48°; C8-C9-C10-C11 -85°; C9-C10-C11-C12 -64°; C16-C17-O18-C19 -157°; C17-O18-C19-C20 173°,0.72
3,C1-C2-C4-C5 68°; C8-C9-C10-C11 82°; C9-C10-C11-C12 -68°; C16-C17-O18-C19 -77°; C17-O18-C19-C20 -167°,1.06
4,C1-C2-C4-C5 60°; C8-C9-C10-C11 104°; C9-C10-C11-C12 171°; C16-C17-O18-C19 -158°; C17-O18-C19-C20 173°,1.50
5,C1-C2-C4-C5 -61°; C8-C9-C10-C11 107°; C9-C10-C11-C12 164°; C16-C17-O18-C19 -147°; C17-O18-C19-C20 -172°,2.75

## CC(C)c1ccccc1C[C@H]1CC[C@@H](C)C[C@H](OCCO)C1

conformer,shape,energy above the lowest (kcal/mol)
1,C1-C2-C4-C5 -63°; C8-C9-C10-C11 -105°; C9-C10-C11-C12 68°; C16-C17-O18-C19 71°; C17-O18-C19-C20 -176°,0.00
2,C1-C2-C4-C5 -61°; C8-C9-C10-C11 -106°; C9-C10-C11-C12 68°; C16-C17-O18-C19 74°; C17-O18-C19-C20 85°; hydrogen bond O21-H···O18 2.27 Å,1.15
3,C1-C2-C4-C5 -90°; C8-C9-C10-C11 15°; C9-C10-C11-C12 65°; C16-C17-O18-C19 63°; C17-O18-C19-C20 164°,1.42
4,C1-C2-C4-C5 -63°; C8-C9-C10-C11 104°; C9-C10-C11-C12 171°; C16-C17-O18-C19 83°; C17-O18-C19-C20 -168°,2.99
5,C1-C2-C4-C5 62°; C8-C9-C10-C11 -104°; C9-C10-C11-C12 67°; C16-C17-O18-C19 67°; C17-O18-C19-C20 167°,3.16